# Calculated bond lengths and angles of CC#C[C@H](Br)CC[N+](=O)[O-] (gas phase, atoms numbered as in the SMILES, hydrogens last)

| bond | length (Å) |
| --- | --- |
| C1-C2 | 1.457 |
| C2#C3 | 1.206 |
| C3-C4 | 1.447 |
| C4-Br5 | 1.975 |
| C4-C6 | 1.526 |
| C6-C7 | 1.515 |
| C7-N8 | 1.503 |
| N8=O9 | 1.220 |
| N8-O10 | 1.220 |

| angle | value (degrees) |
| --- | --- |
| C1-C2-C3 | 177.8 |
| C2-C3-C4 | 173.7 |
| C3-C4-Br5 | 109.5 |
| C3-C4-C6 | 112.8 |
| Br5-C4-C6 | 109.2 |
| C4-C6-C7 | 113.9 |
| C6-C7-N8 | 112.5 |
| C7-N8-O9 | 117.1 |
| C7-N8-O10 | 117.7 |
| O9-N8-O10 | 125.2 |